Enthalpies of isomers of C12H15F4NO4 (computed, gas phase, 298.15 K, from a machine-learned potential, ±0.013 eV):

{"isomer": "O=[N+]([O-])[C@]12[C@H]3CC[C@@H](OC(F)(F)F)[C@@H]3CO[C@H]1CC[C@H]2F", "relative_enthalpy_ev": 0.000}
{"isomer": "O=[N+]([O-])[C@]12[C@H]3CC[C@@H](OC(F)(F)F)[C@H]3CO[C@H]1CC[C@H]2F", "relative_enthalpy_ev": 0.056}
{"isomer": "O=[N+]([O-])[C@]12[C@@H](CC[C@H]1F)OC[C@@H]1[C@@H](OC(F)(F)F)CC[C@H]12", "relative_enthalpy_ev": 0.164}
{"isomer": "O=[N+]([O-])[C@]12[C@@H](CC[C@H]1F)OC[C@@H]1[C@@H]2CC[C@@H]1OC(F)(F)F", "relative_enthalpy_ev": 0.483}